Geometry (computed, isolated molecules, Å, at the energy minimum)

37
C12H14N10O
C -0.631 -2.517 0.369
H -3.535 -0.058 -0.253
H -3.506 1.685 0.136
N 1.333 1.089 -1.240
H -0.710 -3.944 -1.172
N 3.520 1.196 -2.239
N -1.165 2.763 0.744
N -1.551 -3.227 0.975
H 3.376 0.583 -3.030
C 0.961 -0.506 0.556
H -0.751 -2.272 -1.746
H 2.265 1.081 1.175
N 0.833 3.238 -1.240
C 0.409 2.051 -0.923
C 0.018 -1.429 1.060
C -1.684 0.860 -0.633
C 2.344 1.805 -1.816
C -0.333 -1.267 2.421
N 2.080 3.082 -1.828
C 1.344 -0.322 -0.896
O -1.412 0.119 -1.564
C -2.949 0.752 0.166
C -0.296 -2.951 -1.025
H -1.053 3.683 0.332
C 1.517 0.358 1.476
N 1.169 0.432 2.778
H 2.366 -0.668 -1.060
H -2.720 0.553 1.212
H 0.669 -0.844 -1.557
H -0.507 2.697 1.513
N 0.234 -0.344 3.245
C -1.863 -2.913 2.264
N -0.785 1.821 -0.232
H -2.654 -3.506 2.703
N -1.301 -2.013 3.018
H 4.187 1.911 -2.493
H 0.779 -2.980 -1.194
SMILES: CC(=O)N(N)c1nnc(N)n1Cc1cnnc2ncnc(C)c12

19
C5H8F2N2O2
F 0.102 -2.284 -2.905
N -0.303 -0.901 -1.180
H 1.452 1.254 3.411
H -0.320 1.020 3.334
C 0.642 0.718 2.929
F 0.798 -0.241 -3.114
O -1.269 -0.301 1.299
C 0.718 0.993 1.456
H 0.751 -0.350 3.112
C -0.277 0.480 -0.695
H -2.342 -0.225 -1.048
H 1.575 -1.515 -1.801
C 0.605 -1.245 -2.210
H -1.448 0.390 -2.535
O 1.645 1.558 0.914
H 0.448 1.162 -1.109
N -0.396 0.620 0.715
H -0.976 -1.157 0.948
C -1.405 0.024 -1.520
SMILES: CC(=O)N(O)[C@@H]1C[N@@]1C(F)F